Molecules relaxed and distorted: calculated positions (Å); atoms in the order of the SMILES, hydrogens last

C[C@@H]1CC[C@H]1c1ccco1:

928 meV higher:
atom x y z
C1 -1.545 0.799 1.891
C2 -0.330 0.207 1.375
C3 0.925 0.828 2.027
C4 1.645 0.698 0.667
C5 0.259 0.622 -0.002
C6 0.081 -0.273 -1.162
C7 0.903 -1.133 -1.816
C8 0.116 -1.744 -2.848
C9 -1.122 -1.209 -2.738
O10 -1.166 -0.309 -1.718
H11 -2.465 0.306 1.104
H12 -1.947 0.444 2.786
H13 -1.735 1.804 1.683
H14 -0.282 -0.881 1.456
H15 1.359 0.321 2.886
H16 0.748 1.874 2.282
H17 2.163 -0.257 0.590
H18 2.312 1.496 0.354
H19 -0.099 1.627 -0.247
H20 1.941 -1.310 -1.595
H21 0.432 -2.478 -3.568
H22 -2.039 -1.351 -3.280

Relaxed:
atom x y z
C1 -1.698 0.717 1.760
C2 -0.330 0.207 1.375
C3 0.925 0.828 2.027
C4 1.645 0.698 0.667
C5 0.259 0.622 -0.002
C6 0.081 -0.273 -1.162
C7 0.903 -1.133 -1.816
C8 0.116 -1.744 -2.848
C9 -1.122 -1.209 -2.738
O10 -1.166 -0.309 -1.718
H11 -2.465 0.306 1.104
H12 -1.947 0.444 2.786
H13 -1.735 1.804 1.683
H14 -0.282 -0.881 1.456
H15 1.359 0.321 2.886
H16 0.748 1.874 2.282
H17 2.163 -0.257 0.590
H18 2.312 1.496 0.354
H19 -0.099 1.627 -0.247
H20 1.941 -1.310 -1.595
H21 0.432 -2.478 -3.568
H22 -2.039 -1.351 -3.280

CN(/C=C/CC(=O)O)CCC(=O)O:

Relaxed:
atom x y z
C1 -1.034 -1.622 -1.509
N2 0.119 -0.752 -1.601
C3 0.865 -0.580 -0.448
C4 0.671 -1.172 0.740
C5 1.532 -0.844 1.913
C6 0.838 0.022 2.936
O7 -0.195 0.631 2.793
O8 1.525 0.068 4.090
C9 -0.058 0.442 -2.412
C10 -1.122 1.421 -1.882
C11 -0.784 1.773 -0.456
O12 0.172 2.442 -0.144
O13 -1.603 1.188 0.421
H14 -0.712 -2.612 -1.192
H15 -1.489 -1.706 -2.494
H16 -1.784 -1.256 -0.800
H17 1.677 0.129 -0.562
H18 -0.171 -1.829 0.903
H19 1.900 -1.728 2.437
H20 2.419 -0.288 1.600
H21 1.046 0.671 4.672
H22 -0.328 0.137 -3.423
H23 0.899 0.959 -2.459
H24 -1.099 2.327 -2.486
H25 -2.115 0.980 -1.933
H26 -1.170 1.201 1.297

4503 meV higher:
atom x y z
C1 -1.097 -1.566 -1.514
N2 0.021 -0.645 -1.633
C3 0.919 -0.509 -0.530
C4 0.629 -1.182 0.767
C5 1.458 -0.953 2.004
C6 0.796 0.011 2.934
O7 -0.246 0.678 2.827
O8 1.426 0.074 3.954
C9 -0.012 0.385 -2.503
C10 -1.106 1.517 -1.984
C11 -0.785 1.900 -0.441
O12 0.196 2.529 -0.080
O13 -1.604 1.249 0.469
H14 -0.782 -2.492 -1.257
H15 -1.475 -1.759 -2.545
H16 -1.883 -1.198 -0.847
H17 1.619 0.088 -0.498
H18 -0.170 -1.755 0.965
H19 1.870 -1.822 2.356
H20 2.437 -0.273 1.549
H21 1.146 0.839 4.727
H22 -0.318 0.077 -3.552
H23 1.031 0.892 -2.591
H24 -1.141 2.232 -2.644
H25 -2.056 0.960 -1.961
H26 -1.132 1.242 1.379

C[S@@](=O)[C@@H]1C(=O)N[C@@H]1Cl:

359 meV higher:
atom x y z
C1 -1.543 -0.429 -1.598
S2 0.081 -0.867 -1.227
O3 0.991 0.081 -1.893
C4 -0.032 -0.366 0.480
C5 -0.035 1.099 0.717
O6 -0.750 2.038 0.387
N7 1.112 1.032 1.383
C8 1.209 -0.393 1.381
Cl9 2.715 -1.051 0.661
H10 -1.752 0.613 -1.396
H11 -1.636 -0.611 -2.733
H12 -2.282 -1.095 -1.166
H13 -0.922 -0.876 0.916
H14 1.729 1.729 1.830
H15 1.149 -0.870 2.327

Relaxed:
atom x y z
C1 -1.569 -0.451 -1.667
S2 0.127 -0.878 -1.240
O3 0.986 0.134 -1.883
C4 -0.069 -0.390 0.500
C5 -0.040 1.140 0.701
O6 -0.760 2.054 0.419
N7 1.145 1.043 1.383
C8 1.218 -0.394 1.361
Cl9 2.690 -1.077 0.634
H10 -1.748 0.588 -1.400
H11 -1.645 -0.590 -2.742
H12 -2.258 -1.122 -1.156
H13 -0.921 -0.914 0.928
H14 1.725 1.731 1.833
H15 1.118 -0.871 2.330

C=C[C@@H](S/C=C\CCl)S(C)(=O)=O:

435 meV higher:
atom x y z
C1 1.395 1.862 -1.985
C2 0.500 1.166 -1.288
C3 0.751 -0.250 -0.855
S4 0.557 -0.492 0.939
C5 -0.955 0.227 1.241
C6 -1.254 0.974 2.339
C7 -0.236 1.332 3.370
Cl8 -0.285 3.118 3.585
S9 -0.342 -1.343 -1.820
C10 0.030 -2.945 -1.247
O11 -1.653 -1.083 -1.498
O12 0.145 -1.318 -3.204
H13 1.236 2.842 -2.293
H14 2.365 1.444 -2.244
H15 -0.454 1.607 -1.026
H16 1.724 -0.566 -1.077
H17 -1.796 -0.037 0.564
H18 -2.296 1.308 2.494
H19 -0.438 0.908 4.358
H20 0.744 1.122 3.068
H21 -0.295 -3.065 -0.233
H22 -0.552 -3.647 -1.879
H23 1.059 -3.194 -1.354

Relaxed:
atom x y z
C1 1.416 1.850 -1.973
C2 0.510 1.157 -1.288
C3 0.740 -0.253 -0.853
S4 0.570 -0.509 0.934
C5 -0.999 0.217 1.253
C6 -1.250 0.952 2.341
C7 -0.246 1.349 3.361
Cl8 -0.290 3.127 3.597
S9 -0.322 -1.345 -1.832
C10 0.021 -2.969 -1.228
O11 -1.688 -1.028 -1.526
O12 0.145 -1.272 -3.185
H13 1.224 2.869 -2.273
H14 2.365 1.416 -2.254
H15 -0.445 1.592 -1.023
H16 1.759 -0.565 -1.089
H17 -1.783 -0.033 0.551
H18 -2.264 1.296 2.502
H19 -0.456 0.912 4.334
H20 0.765 1.094 3.057
H21 -0.304 -3.057 -0.197
H22 -0.553 -3.627 -1.877
H23 1.083 -3.172 -1.333

Cc1ccc(C(=N)C[N+](=O)[O-])cc1:

Relaxed:
atom x y z
C1 -3.003 0.876 -1.962
C2 -1.690 0.549 -1.312
C3 -0.844 -0.417 -1.859
C4 0.355 -0.745 -1.247
C5 0.746 -0.112 -0.066
C6 2.043 -0.452 0.565
N7 3.095 -0.837 -0.045
C8 2.173 -0.291 2.059
N9 1.047 -0.962 2.781
O10 0.774 -2.098 2.434
O11 0.494 -0.336 3.671
C12 -0.104 0.841 0.496
C13 -1.301 1.171 -0.128
H14 -3.790 0.220 -1.588
H15 -3.300 1.902 -1.753
H16 -2.950 0.745 -3.041
H17 -1.134 -0.923 -2.771
H18 0.981 -1.518 -1.674
H19 2.937 -0.847 -1.052
H20 2.161 0.747 2.373
H21 3.087 -0.777 2.385
H22 0.162 1.341 1.417
H23 -1.941 1.923 0.315

2866 meV higher:
atom x y z
C1 -3.003 0.876 -1.962
C2 -1.690 0.549 -1.312
C3 -0.844 -0.417 -1.859
C4 0.355 -0.745 -1.247
C5 0.746 -0.112 -0.066
C6 2.043 -0.452 0.565
N7 3.095 -0.837 -0.045
C8 2.173 -0.291 2.059
N9 1.047 -0.962 2.781
O10 0.774 -2.098 2.434
O11 0.494 -0.336 3.671
C12 -0.104 0.841 0.496
C13 -1.109 0.946 -0.260
H14 -3.790 0.220 -1.588
H15 -3.300 1.902 -1.753
H16 -2.950 0.745 -3.041
H17 -1.134 -0.923 -2.771
H18 0.981 -1.518 -1.674
H19 2.937 -0.847 -1.052
H20 2.161 0.747 2.373
H21 3.087 -0.777 2.385
H22 0.162 1.341 1.417
H23 -1.941 1.923 0.315

CC(C)/C=C/C=C/C=C/c1ccc(F)cc1:

11353 meV higher:
atom x y z
C1 1.997 -3.275 4.068
C2 0.870 -2.337 4.098
C3 -0.205 -3.009 4.947
C4 0.420 -1.993 2.614
C5 0.623 -0.833 2.095
C6 0.104 -0.642 0.744
C7 0.128 0.735 0.009
C8 -0.182 0.920 -1.071
C9 -0.281 2.044 -1.694
C10 -0.687 2.209 -3.105
C11 -1.535 1.397 -3.956
C12 -1.782 1.624 -5.172
C13 -1.503 3.047 -5.722
F14 -1.889 3.487 -7.190
C15 -0.644 4.054 -5.099
C16 -0.213 3.556 -3.847
H17 2.489 -3.468 5.190
H18 3.089 -2.787 3.663
H19 1.813 -4.309 3.716
H20 1.155 -1.367 4.580
H21 -0.563 -3.876 4.466
H22 -1.267 -2.167 5.218
H23 0.285 -3.215 6.000
H24 0.134 -3.023 2.181
H25 1.091 0.175 2.651
H26 -0.199 -1.397 0.177
H27 0.520 1.373 0.705
H28 -0.770 0.068 -1.767
H29 0.178 2.780 -1.354
H30 -1.802 0.580 -3.488
H31 -2.494 0.928 -5.788
H32 -0.289 4.808 -5.603
H33 0.356 4.176 -3.275

Relaxed:
atom x y z
C1 2.180 -3.285 4.113
C2 0.976 -2.346 4.136
C3 -0.162 -2.957 4.952
C4 0.520 -2.052 2.741
C5 0.547 -0.846 2.156
C6 0.106 -0.603 0.799
C7 0.155 0.601 0.193
C8 -0.287 0.830 -1.161
C9 -0.212 2.028 -1.772
C10 -0.641 2.334 -3.136
C11 -1.417 1.457 -3.905
C12 -1.793 1.779 -5.200
C13 -1.392 2.996 -5.727
F14 -1.758 3.311 -6.981
C15 -0.635 3.896 -5.003
C16 -0.268 3.556 -3.706
H17 2.511 -3.516 5.126
H18 3.013 -2.844 3.569
H19 1.917 -4.226 3.624
H20 1.275 -1.402 4.603
H21 -0.489 -3.895 4.498
H22 -1.019 -2.289 4.999
H23 0.164 -3.175 5.969
H24 0.147 -2.901 2.171
H25 0.921 0.009 2.713
H26 -0.284 -1.454 0.248
H27 0.545 1.454 0.740
H28 -0.685 -0.028 -1.691
H29 0.221 2.855 -1.220
H30 -1.743 0.516 -3.486
H31 -2.396 1.111 -5.797
H32 -0.346 4.837 -5.446
H33 0.327 4.249 -3.126